Electron affinities of radicals (computed, gas phase, 298.15 K, ±0.5 kcal/mol)

| radical | anion | electron affinity (kcal/mol) |
| --- | --- | --- |
| CS(=O)(=O)[C]1CCC(Cc2ccccc2)CC1 | CS(=O)(=O)[C-]1CCC(Cc2ccccc2)CC1 | 42.2 |
| CS(=O)(=O)[C]1CCC(F)CC1 | CS(=O)(=O)[C-]1CCC(F)CC1 | 46.5 |
| CS(=O)(=O)[C]1CCC(Cl)CC1 | CS(=O)(=O)[C-]1CCC(Cl)CC1 | 47.9 |
| [CH2]S(=O)(=O)C1CCC(Cc2ccccc2)CC1 | [CH2-]S(=O)(=O)C1CCC(Cc2ccccc2)CC1 | 52.4 |
| [CH2]S(=O)(=O)C1CCC(F)CC1 | [CH2-]S(=O)(=O)C1CCC(F)CC1 | 53.8 |
| [CH2]S(=O)(=O)C1CCC(Cl)CC1 | [CH2-]S(=O)(=O)C1CCC(Cl)CC1 | 57.1 |